Proton affinities, calculated (isolated molecules, 298.15 K, ±0.03 eV)

**O=S(=O)(Nc1cscc1NO)C1CCCC2CCCNC21**

ion formed: atom; proton affinity (eV)
O=S(=O)(Nc1cscc1NO)C1CCCC2CCC[NH2+]C21: N; 10.219
O=S(=O)(Nc1cscc1[NH2+]O)C1CCCC2CCCNC21: N; 9.823

**O=S(=O)(Nc1cscn1)c1nnno1**

O=S(=O)(Nc1csc[nH+]1)c1nnno1: N; 9.002
O=S(=O)(Nc1cscn1)c1n[nH+]no1: N; 7.914
O=S(=O)(Nc1cscn1)c1nn[nH+]o1: N; 7.488

**O=S(=O)(Nc1nc[nH]n1)C1CCCCC1**

O=S(=O)(Nc1n[nH]c[nH+]1)C1CCCCC1: N; 9.572
O=S(=O)(Nc1nc[nH][nH+]1)C1CCCCC1: N; 9.322